## Enthalpies of isomers (computed, isolated molecules, 298.15 K, from a machine-learned potential, ±2 kJ/mol)

### C7H9BrO2

| isomer | relative enthalpy (kJ/mol) |
| --- | --- |
| O=C1O[C@@H](C2CC2)C[C@@H]1Br | 0.0 |
| CC#C[C@@H](Br)CCC(=O)O | 30.4 |
| C#CC[C@@H](O)CC(=O)CBr | 125.1 |
| C=C[C@@H](Br)O/C=C/[C@@H]1CO1 | 218.7 |
| C=CO[C@@H](/C=C\Br)[C@@H]1CO1 | 227.6 |

### C6H9N5O3S2

| isomer | relative enthalpy (kJ/mol) |
| --- | --- |
| O=S(=O)(N[C@@H]1CNSC1)c1ncc(O)nn1 | 0.0 |
| CS(=O)(=O)[C@@H]1CCO[C@H]1/N=N/c1nnns1 | 136.1 |

### C5H7NO5

| isomer | relative enthalpy (kJ/mol) |
| --- | --- |
| NC(=O)COC(=O)CC(=O)O | 0.0 |
| NC(=O)CC(=O)OCC(=O)O | 4.8 |
| O=C(O)C/C=N\OC(=O)CO | 237.5 |
| O=C(O)CC(=O)O/N=C/CO | 249.6 |
| COC(=O)/C=N/OC(=O)CO | 304.0 |
| CC(=O)CC(=O)OC[N+](=O)[O-] | 381.4 |
| CC(=O)COC(=O)C[N+](=O)[O-] | 395.3 |
| C=CCOC(=O)CO[N+](=O)[O-] | 566.3 |